Distorted molecules, calculated positions (Å) and forces (eV/Å, ±0.009). Atoms in the order of the SMILES, hydrogens last

# FC(F)(F)Oc1ccc([SiH3])cc1

Energy above the relaxed shape: 2.910 eV

Positions:
F1 -4.052 -2.029 1.380
C2 -2.728 -1.922 0.889
F3 -2.653 -2.564 -0.397
F4 -1.902 -2.676 1.716
O5 -2.410 -0.566 0.990
C6 -1.023 -0.279 0.586
C7 -0.200 -1.134 -0.112
C8 1.006 -0.544 -0.538
C9 1.282 0.762 -0.419
Si10 2.871 1.539 -1.094
C11 0.229 1.508 0.159
C12 -0.910 1.141 0.545
H13 -0.287 -2.063 -0.173
H14 1.757 -1.277 -0.816
H15 2.780 1.970 -2.511
H16 3.283 2.822 -0.314
H17 3.866 0.561 -0.948
H18 0.419 2.754 0.148
H19 -1.795 1.566 1.057

Forces:
F1 3.223 -0.036 -1.563
C2 -1.083 -0.609 1.113
F3 -0.386 2.086 3.197
F4 -1.571 1.110 -1.575
O5 1.234 -3.342 -1.182
C6 -3.134 0.180 -1.524
C7 1.047 8.116 1.761
C8 0.440 -2.696 0.100
C9 0.060 1.667 0.031
Si10 -0.946 1.847 0.671
C11 6.611 8.712 -2.667
C12 -5.736 -4.769 3.570
H13 -1.084 -7.687 -0.497
H14 0.081 0.268 -0.556
H15 -0.159 -0.190 0.125
H16 -0.451 -1.075 -0.476
H17 1.140 -1.029 0.058
H18 -0.399 -3.326 0.141
H19 1.113 0.773 -0.727

# CCC(=O)/N=C\CCl

Energy above the relaxed shape: 9.226 eV

Positions:
C1 -1.387 -0.305 1.978
C2 -0.882 0.271 1.019
C3 0.476 0.399 0.568
O4 1.341 -0.754 0.926
N5 0.849 1.182 -0.559
C6 1.237 0.789 -1.494
C7 0.998 -0.697 -2.068
Cl8 -0.167 -0.271 -3.649
H9 -1.350 -1.446 1.610
H10 -0.612 -0.269 2.963
H11 -2.218 -0.181 2.514
H12 -1.084 1.556 1.456
H13 -1.497 0.502 0.119
H14 1.561 1.595 -2.238
H15 1.815 -1.096 -2.242
H16 0.447 -1.270 -1.464

Forces:
C1 0.961 -13.166 12.246
C2 2.986 15.566 -10.858
C3 4.954 -7.820 -0.255
O4 -3.993 6.637 -1.646
N5 -7.397 6.613 21.558
C6 5.983 -7.114 -20.110
C7 -5.847 8.076 -0.853
Cl8 1.855 -0.877 2.007
H9 -0.383 1.360 1.631
H10 -1.518 -0.494 -2.520
H11 -3.813 1.259 0.729
H12 0.908 -2.042 -1.478
H13 0.088 -0.683 0.118
H14 0.169 -1.623 0.147
H15 7.453 -3.837 -2.861
H16 -2.405 -1.858 2.145

# CC(=O)[C@H]1CC[C@H]1[Si](C)(C)C

Energy above the relaxed shape: 0.806 eV

Positions:
C1 -1.604 -2.613 0.543
C2 -0.791 -1.930 -0.527
O3 -1.273 -1.623 -1.598
C4 0.639 -1.626 -0.179
C5 1.615 -1.214 -1.289
C6 2.236 -0.186 -0.321
C7 0.934 -0.257 0.534
Si8 -0.201 1.225 0.264
C9 -1.893 0.919 1.002
C10 0.617 2.644 1.168
C11 -0.277 1.818 -1.432
H12 -1.268 -3.647 0.635
H13 -1.442 -2.132 1.508
H14 -2.659 -2.596 0.284
H15 1.043 -2.438 0.432
H16 2.264 -1.987 -1.694
H17 1.072 -0.734 -2.101
H18 2.520 0.781 -0.734
H19 3.088 -0.601 0.215
H20 1.100 -0.347 1.610
H21 -2.453 0.175 0.436
H22 -2.474 1.844 0.993
H23 -1.825 0.584 2.038
H24 1.630 2.816 0.801
H25 0.681 2.449 2.240
H26 0.055 3.569 1.031
H27 -0.979 2.558 -1.652
H28 -0.857 0.852 -2.096
H29 0.596 1.855 -2.004

Forces:
C1 -0.007 0.045 -0.001
C2 -0.026 -0.030 0.015
O3 -0.002 0.004 -0.015
C4 0.029 -0.024 0.032
C5 0.012 -0.002 -0.033
C6 0.009 -0.018 0.007
C7 -0.029 0.004 -0.156
Si8 0.386 0.257 1.281
C9 -0.044 0.019 -0.162
C10 0.007 -0.126 0.446
C11 -2.663 -4.770 -2.645
H12 0.008 -0.025 0.001
H13 -0.002 -0.006 -0.007
H14 0.009 -0.003 0.003
H15 -0.004 0.006 -0.013
H16 -0.006 0.003 0.000
H17 -0.002 -0.006 0.010
H18 0.002 0.012 0.007
H19 -0.005 0.003 -0.005
H20 -0.033 0.031 0.004
H21 -0.023 -0.009 0.007
H22 0.008 -0.010 0.002
H23 0.043 -0.002 -0.013
H24 0.002 -0.021 -0.027
H25 0.058 0.093 0.065
H26 -0.018 -0.029 -0.019
H27 -0.693 1.645 -0.105
H28 1.458 2.319 1.896
H29 1.525 0.636 -0.578

# C=C[C@H](O)[SiH3]

Energy above the relaxed shape: 1.161 eV

Positions:
C1 -0.405 -0.817 1.811
C2 0.461 -0.720 0.711
C3 0.432 0.563 -0.147
O4 -0.306 1.615 0.282
Si5 -0.159 0.103 -1.807
H6 -1.135 -0.041 2.009
H7 -0.420 -1.748 2.379
H8 1.083 -1.389 0.579
H9 1.589 0.785 -0.291
H10 0.021 1.749 1.218
H11 0.530 -1.098 -2.294
H12 -1.580 -0.240 -1.677
H13 -0.026 1.198 -2.740

Forces:
C1 1.726 -0.395 -2.498
C2 -8.501 7.730 4.150
C3 3.990 -2.544 -0.462
O4 0.134 1.181 2.946
Si5 -0.876 -0.698 -0.917
H6 0.042 -0.146 0.060
H7 0.009 0.473 0.041
H8 6.011 -6.309 -1.760
H9 -1.846 0.086 0.275
H10 -0.912 0.271 -1.358
H11 0.251 -0.057 -0.045
H12 -0.185 -0.014 -0.028
H13 0.160 0.421 -0.403